Reaction enthalpies from bond strengths, calculated (gas phase, 298.15 K, bond dissociation enthalpies in kJ/mol, from a machine-learned potential, ±2 kJ/mol):

COCCCCC(C)=O + S → CS + CC(=O)CCCCO
Broken: C-O in COCCCCC(C)=O 349.4, S-H in S 380.5
Formed: C-S in CS 311.1, O-H in CC(=O)CCCCO 445.3
ΔH = 729.9 - 756.4 = -26.5 kJ/mol

COC(=O)c1cccc(C=O)n1 + N → NC(=O)c1cccc(C=O)n1 + CO
Broken: C-O in COC(=O)c1cccc(C=O)n1 423.0, N-H in N 448.6
Formed: C-N in NC(=O)c1cccc(C=O)n1 440.0, O-H in CO 438.1
ΔH = 871.6 - 878.1 = -6.5 kJ/mol

O=C1OC(CO)CC1C1CC1 + CCl → CC1CC1 + O=C1OC(CO)CC1Cl
Broken: C-C in O=C1OC(CO)CC1C1CC1 389.6, C-Cl in CCl 349.7
Formed: C-C in CC1CC1 412.3, C-Cl in O=C1OC(CO)CC1Cl 316.6
ΔH = 739.3 - 728.9 = 10.4 kJ/mol